Relaxed molecules, computed positions (Å). Atoms in the order of the SMILES, hydrogens last

C=C/C=C(\CC(C)=O)C(=O)c1ccc(F)cc1

atom  x (Å)   y (Å)   z (Å)
C1    -2.522  -2.229  2.183
C2    -1.783  -1.114  2.122
C3    -1.281  -0.585  0.868
C4    -0.547  0.533   0.706
C5    -0.109  1.456   1.797
C6    1.407   1.482   1.916
C7    1.986   2.553   2.797
O8    2.099   0.684   1.324
C9    -0.174  0.998   -0.660
O10   -0.068  2.194   -0.877
C11   0.062   0.013   -1.751
C12   -0.252  0.384   -3.059
C13   0.003   -0.475  -4.117
C14   0.602   -1.693  -3.842
F15   0.861   -2.526  -4.861
C16   0.950   -2.082  -2.561
C17   0.668   -1.220  -1.508
H18   -2.884  -2.616  3.124
H19   -2.775  -2.778  1.285
H20   -1.545  -0.590  3.039
H21   -1.545  -1.153  -0.017
H22   -0.519  1.185   2.769
H23   -0.446  2.472   1.579
H24   1.450   2.609   3.744
H25   1.868   3.516   2.299
H26   3.041   2.362   2.970
H27   -0.694  1.355   -3.232
H28   -0.245  -0.216  -5.135
H29   1.436   -3.034  -2.404
H30   0.953   -1.487  -0.501

C3=C4 E: C2 and C9 on opposite sides

O=C(O)/C=C\C=N/F

atom  x (Å)   y (Å)   z (Å)
O1    -1.830  0.663   0.424
C2    -1.095  0.035   1.145
O3    -1.432  -0.308  2.402
C4    0.259   -0.466  0.820
C5    0.895   -0.278  -0.348
C6    0.354   0.447   -1.488
N7    0.943   0.641   -2.609
F8    2.219   0.040   -2.598
H9    -2.317  0.047   2.553
H10   0.749   -1.019  1.607
H11   1.885   -0.689  -0.467
H12   -0.631  0.888   -1.443

C4=C5 Z: C2 and C6 on the same side
C6=N7 Z: C5 and F8 on the same side

CS(=O)(=O)COC=O

atom  x (Å)   y (Å)   z (Å)
C1    0.119   0.014   1.689
S2    -1.221  -0.185  0.561
O3    -1.908  1.063   0.449
O4    -1.922  -1.387  0.901
C5    -0.466  -0.557  -1.027
O6    0.105   0.573   -1.662
C7    1.411   0.785   -1.430
O8    2.105   0.125   -0.709
H9    -0.352  0.163   2.659
H10   0.726   -0.887  1.690
H11   0.707   0.883   1.412
H12   0.258   -1.356  -0.889
H13   -1.303  -0.885  -1.638
H14   1.739   1.654   -2.003

CC#CCOC(=O)OCN

atom  x (Å)   y (Å)   z (Å)
C1    0.213   3.732   1.636
C2    -0.397  2.408   1.584
C3    -0.891  1.309   1.540
C4    -1.497  -0.016  1.489
O5    -1.392  -0.602  0.181
C6    -0.199  -1.150  -0.079
O7    0.715   -1.246  0.697
O8    -0.206  -1.578  -1.335
C9    1.042   -2.218  -1.750
N10   0.973   -2.593  -3.110
H11   1.055   3.789   0.949
H12   0.579   3.943   2.639
H13   -0.505  4.502   1.363
H14   -2.566  0.043   1.674
H15   -1.034  -0.677  2.218
H16   1.846   -1.508  -1.584
H17   1.192   -3.088  -1.117
H18   0.232   -3.256  -3.280
H19   0.837   -1.795  -3.712

N#Cc1ccc(CC(=O)/N=C/C=O)cc1

atom  x (Å)   y (Å)   z (Å)
N1    -1.533  0.548   -4.844
C2    -1.273  0.646   -3.720
C3    -0.953  0.771   -2.327
C4    0.172   1.500   -1.935
C5    0.472   1.628   -0.588
C6    -0.343  1.038   0.381
C7    0.025   1.156   1.838
C8    1.231   0.281   2.114
O9    2.347   0.700   2.288
N10   0.926   -1.095  2.184
C11   1.199   -1.838  1.190
C12   0.880   -3.290  1.289
O13   1.058   -4.048  0.368
C14   -1.460  0.308   -0.022
C15   -1.770  0.173   -1.369
H16   0.798   1.961   -2.684
H17   1.344   2.188   -0.280
H18   -0.805  0.836   2.466
H19   0.301   2.177   2.092
H20   1.650   -1.486  0.261
H21   0.467   -3.608  2.257
H22   -2.094  -0.154  0.722
H23   -2.638  -0.389  -1.680

N10=C11 E: C8 and C12 on opposite sides

C=CC/C=C/N[C@@H](C=C)COC

atom  x (Å)   y (Å)   z (Å)
C1    -1.712  4.660   0.088
C2    -0.937  3.736   0.653
C3    0.314   3.183   0.036
C4    0.219   1.701   -0.189
C5    1.047   0.829   0.397
N6    1.067   -0.555  0.238
C7    -0.100  -1.214  -0.309
C8    -0.180  -1.143  -1.810
C9    0.799   -0.719  -2.604
C10   -0.056  -2.677  0.097
O11   -0.040  -2.758  1.504
C12   0.069   -4.093  1.946
H13   -1.461  5.086   -0.875
H14   -2.612  5.014   0.569
H15   -1.217  3.318   1.614
H16   0.502   3.706   -0.906
H17   1.165   3.387   0.692
H18   -0.559  1.357   -0.858
H19   1.832   1.195   1.051
H20   1.381   -1.024  1.073
H21   -1.016  -0.773  0.110
H22   -1.117  -1.485  -2.240
H23   1.729   -0.360  -2.187
H24   0.680   -0.711  -3.677
H25   -0.929  -3.200  -0.308
H26   0.846   -3.140  -0.321
H27   -0.773  -4.694  1.590
H28   0.999   -4.549  1.594
H29   0.063   -4.076  3.032

C7 [C@@H]: H21, C8, C10 clockwise seen from N6
C4=C5 E: C3 and N6 on opposite sides